Conformers (computed, gas phase, atoms numbered as in the SMILES, hydrogens last, machine-learned potential, ±0.1 kcal/mol)

C=C(C)C[C@H](N)C(C)=O

conformer: shape | relative energy (kcal/mol)
1: C1-C2-C4-C5 117°; C2-C4-C5-N6 -54°; C4-C5-N6-H18 15°; C4-C5-C7-C8 -65°; hydrogen bond N6-H···O9 2.15 Å | 0.00
2: C1-C2-C4-C5 -103°; C2-C4-C5-N6 59°; C4-C5-N6-H18 -164°; C4-C5-C7-C8 -58° | 0.20
3: C1-C2-C4-C5 -112°; C2-C4-C5-N6 -175°; C4-C5-N6-H18 -71°; C4-C5-C7-C8 -98° | 0.40
4: C1-C2-C4-C5 -108°; C2-C4-C5-N6 -178°; C4-C5-N6-H18 47°; C4-C5-C7-C8 -103° | 0.83
5: C1-C2-C4-C5 108°; C2-C4-C5-N6 -62°; C4-C5-N6-H18 -56°; C4-C5-C7-C8 -158° | 0.95

NCOC(=O)OCCCO

1: H11-N1-C2-O3 61°; N1-C2-O3-C4 178°; C2-O3-C4-O5 -178°; O3-C4-O6-C7 -178°; C4-O6-C7-C8 -96°; hydrogen bond O10-H···O5 1.98 Å | 0.00
2: H11-N1-C2-O3 -62°; N1-C2-O3-C4 -179°; C2-O3-C4-O5 -1°; O3-C4-O6-C7 179°; C4-O6-C7-C8 -82° | 1.61
3: H11-N1-C2-O3 -61°; N1-C2-O3-C4 179°; C2-O3-C4-O5 0°; O3-C4-O6-C7 179°; C4-O6-C7-C8 -83° | 1.63
4: H11-N1-C2-O3 65°; N1-C2-O3-C4 -137°; C2-O3-C4-O5 0°; O3-C4-O6-C7 -179°; C4-O6-C7-C8 -175° | 1.72
5: H11-N1-C2-O3 -61°; N1-C2-O3-C4 178°; C2-O3-C4-O5 0°; O3-C4-O6-C7 -179°; C4-O6-C7-C8 82° | 2.04

CSCO[SiH2][Si](C)(C)C

1: C1-S2-C3-O4 -67°; S2-C3-O4-Si5 -61°; C3-O4-Si5-Si6 99°; O4-Si5-Si6-C7 168° | 0.00
2: C1-S2-C3-O4 -66°; S2-C3-O4-Si5 180°; C3-O4-Si5-Si6 -178°; O4-Si5-Si6-C7 -60° | 1.29
3: C1-S2-C3-O4 65°; S2-C3-O4-Si5 84°; C3-O4-Si5-Si6 90°; O4-Si5-Si6-C7 -56° | 1.66
4: C1-S2-C3-O4 65°; S2-C3-O4-Si5 153°; C3-O4-Si5-Si6 69°; O4-Si5-Si6-C7 59° | 2.52

O=C(CC(F)F)/N=C\Cl

1: O1-C2-C3-C4 -16°; C2-C3-C4-F5 170°; O1-C2-N7-C8 90° | 0.00
2: O1-C2-C3-C4 -17°; C2-C3-C4-F5 -73°; O1-C2-N7-C8 -89° | 0.07
3: O1-C2-C3-C4 -156°; C2-C3-C4-F5 178°; O1-C2-N7-C8 71° | 1.12
4: O1-C2-C3-C4 -123°; C2-C3-C4-F5 -179°; O1-C2-N7-C8 -83° | 1.14
5: O1-C2-C3-C4 -112°; C2-C3-C4-F5 56°; O1-C2-N7-C8 74° | 2.07